**Torsional energies (calculated, isolated molecules, the rest relaxed at each angle, atoms numbered as in the SMILES, hydrogens last, machine-learned potential, ±0.4 kJ/mol)**

C=C=Cc1ccc(C#N)cc1

C2-C3-C4-C5 angle (degrees)	torsional energy (kJ/mol)
-150	4
-120	13
-90	20
-60	13
-30	4
0	0
30	4
60	13
90	20
120	13
150	4
180	0

CS/C=C/C=N

C1-S2-C3-C4 angle (degrees)	torsional energy (kJ/mol)
-150	9
-120	15
-90	22
-60	22
-30	8
0	0
30	8
60	22
90	22
120	15
150	9
180	8

[SiH3]c1cccc(/C=C/S)c1

C5-C6-C7-C8 angle (degrees)	torsional energy (kJ/mol)
-150	1
-120	8
-90	15
-60	8
-30	1
0	1
30	1
60	8
90	15
120	8
150	1
180	1